# Reaction energies (calculated, gas phase, 298.15 K, ±0.6 kcal/mol)

reaction: ΔH (kcal/mol)
O=Cc1ccc(C2(Cl)CC2)[nH]1 + Cl = O=Cc1ccc(C2CC2)[nH]1 + ClCl: 28.3
CCCc1ccc(C=O)[nH]1 = O=Cc1ccc(C2CC2)[nH]1 + [H][H]: 36.3